# Effects of one substituent, computed (gas phase, 298.15 K, machine-learned potential, ±0.6 kcal/mol)

## Bond dissociation enthalpy

substituent: molecule, product, bond dissociation enthalpy (kcal/mol)
ethynyl: C#CCC(=O)OC(C=C)c1ccc(Cl)cc1, C#C[CH]C(=O)OC(C=C)c1ccc(Cl)cc1 + [H], 85.6
bromo: C=CC(OC(=O)CBr)c1ccc(Cl)cc1, C=CC(OC(=O)[CH]Br)c1ccc(Cl)cc1 + [H], 93.3
acetyl: C=CC(OC(=O)CC(C)=O)c1ccc(Cl)cc1, C=CC(OC(=O)[CH]C(C)=O)c1ccc(Cl)cc1 + [H], 93.4
methyl: C=CC(OC(=O)CC)c1ccc(Cl)cc1, C=CC(OC(=O)[CH]C)c1ccc(Cl)cc1 + [H], 93.8
tert-butyl: C=CC(OC(=O)CC(C)(C)C)c1ccc(Cl)cc1, C=CC(OC(=O)[CH]C(C)(C)C)c1ccc(Cl)cc1 + [H], 95.8
2-hydroxyethyl: C=CC(OC(=O)CCCO)c1ccc(Cl)cc1, C=CC(OC(=O)[CH]CCO)c1ccc(Cl)cc1 + [H], 96.5
H: C=CC(OC(C)=O)c1ccc(Cl)cc1, [CH2]C(=O)OC(C=C)c1ccc(Cl)cc1 + [H], 98.6
trifluoromethyl: C=CC(OC(=O)CC(F)(F)F)c1ccc(Cl)cc1, C=CC(OC(=O)[CH]C(F)(F)F)c1ccc(Cl)cc1 + [H], 100.1

## Proton affinity

substituent: molecule, product, proton affinity (kcal/mol)
fluoro: N#CC(N)(F)CCc1ccccc1, [NH+]#CC(N)(F)CCc1ccccc1, 192.9
2-furyl: N#CC(N)(CCc1ccccc1)c1ccco1, [NH+]#CC(N)(CCc1ccccc1)c1ccco1, 197.0
H: N#CC(N)CCc1ccccc1, [NH+]#CC(N)CCc1ccccc1, 197.2
4-pyridyl: N#CC(N)(CCc1ccccc1)c1ccncc1, [NH+]#CC(N)(CCc1ccccc1)c1ccncc1, 197.2
acetyl: CC(=O)C(N)(C#N)CCc1ccccc1, CC(=O)C(N)(C#[NH+])CCc1ccccc1, 199.1
allyl: C=CCC(N)(C#N)CCc1ccccc1, C=CCC(N)(C#[NH+])CCc1ccccc1, 201.3